## Bond dissociation enthalpy by substituent, computed (gas phase, 298.15 K, ±1.9 kJ/mol)

substituent	molecule	product	bond dissociation enthalpy (kJ/mol)
methoxymethyl	COCCCB(O)O	[CH2]COC + [CH2]B(O)O	370.2
2-hydroxyethyl	OCCCCB(O)O	[CH2]CCO + [CH2]B(O)O	361.4
bromo	OB(O)CCBr	[CH2]B(O)O + [CH2]Br	360.7
methylsulfinyl	CS(=O)CCB(O)O	[CH2]S(C)=O + [CH2]B(O)O	379.6
cyano	N#CCCB(O)O	[CH2]C#N + [CH2]B(O)O	332.3
4-chlorophenyl	OB(O)CCc1ccc(Cl)cc1	[CH2]B(O)O + [CH2]c1ccc(Cl)cc1	303.6
H	CCB(O)O	[CH3] + [CH2]B(O)O	352.8

substituent	molecule	product	bond dissociation enthalpy (kJ/mol)
bromo	CC(C)(Br)CC=O	[CH2]C(C)(Br)CC=O + [H]	418.2
ethyl	CCC(C)(C)CC=O	[CH2]C(C)(CC)CC=O + [H]	427.1
trifluoromethyl	CC(C)(CC=O)C(F)(F)F	[CH2]C(C)(CC=O)C(F)(F)F + [H]	431.7
methylsulfonyl	CC(C)(CC=O)S(C)(=O)=O	[CH2]C(C)(CC=O)S(C)(=O)=O + [H]	422.2
aminomethyl	CC(C)(CN)CC=O	[CH2]C(C)(CN)CC=O + [H]	428.2
methylthio	CSC(C)(C)CC=O	[CH2]C(C)(CC=O)SC + [H]	421.1
cyclopropyl	CC(C)(CC=O)C1CC1	[CH2]C(C)(CC=O)C1CC1 + [H]	425.3
phenyl	CC(C)(CC=O)c1ccccc1	[CH2]C(C)(CC=O)c1ccccc1 + [H]	429.2
chloro	CC(C)(Cl)CC=O	[CH2]C(C)(Cl)CC=O + [H]	426.9
hydroxymethyl	CC(C)(CO)CC=O	[CH2]C(C)(CO)CC=O + [H]	430.8
methoxycarbonyl	COC(=O)C(C)(C)CC=O	[CH2]C(C)(CC=O)C(=O)OC + [H]	429.8
fluoro	CC(C)(F)CC=O	[CH2]C(C)(F)CC=O + [H]	433.2
ethynyl	C#CC(C)(C)CC=O	C#CC([CH2])(C)CC=O + [H]	432.6
acetamido	CC(=O)NC(C)(C)CC=O	[CH2]C(C)(CC=O)NC(C)=O + [H]	432.8
dimethylamino	CN(C)C(C)(C)CC=O	[CH2]C(C)(CC=O)N(C)C + [H]	426.9
carbamoyl	CC(C)(CC=O)C(N)=O	[CH2]C(C)(CC=O)C(N)=O + [H]	422.7
formyl	CC(C)(C=O)CC=O	[CH2]C(C)(C=O)CC=O + [H]	425.9
carboxy	CC(C)(CC=O)C(=O)O	[CH2]C(C)(CC=O)C(=O)O + [H]	428.6
cyano	CC(C)(C#N)CC=O	[CH2]C(C)(C#N)CC=O + [H]	432.2
acetyl	CC(=O)C(C)(C)CC=O	[CH2]C(C)(CC=O)C(C)=O + [H]	424.2
nitro	CC(C)(CC=O)[N+](=O)[O-]	[CH2]C(C)(CC=O)[N+](=O)[O-] + [H]	430.9
benzyl	CC(C)(CC=O)Cc1ccccc1	[CH2]C(C)(CC=O)Cc1ccccc1 + [H]	427.6
methyl	CC(C)(C)CC=O	[CH2]C(C)(C)CC=O + [H]	427.4
tert-butyl	CC(C)(C)C(C)(C)CC=O	[CH2]C(C)(CC=O)C(C)(C)C + [H]	424.9
vinyl	C=CC(C)(C)CC=O	[CH2]C(C)(C=C)CC=O + [H]	430.6
H	CC(C)CC=O	[CH2]C(C)CC=O + [H]	425.9
mercapto	CC(C)(S)CC=O	[CH2]C(C)(S)CC=O + [H]	423.8
hydroxy	CC(C)(O)CC=O	[CH2]C(C)(O)CC=O + [H]	430.4
isopropyl	CC(C)C(C)(C)CC=O	[CH2]C(C)(CC=O)C(C)C + [H]	424.2
acetoxy	CC(=O)OC(C)(C)CC=O	[CH2]C(C)(CC=O)OC(C)=O + [H]	432.8
amino	CC(C)(N)CC=O	[CH2]C(C)(N)CC=O + [H]	425.7
methoxy	COC(C)(C)CC=O	[CH2]C(C)(CC=O)OC + [H]	427.0

substituent	molecule	product	bond dissociation enthalpy (kJ/mol)
amino	CC(C)COc1cccc(N)c1	CC(C)COc1cc[c]c(N)c1 + [H]	477.6
methylthio	CSc1cccc(OCC(C)C)c1	CSc1[c]ccc(OCC(C)C)c1 + [H]	478.2
formyl	CC(C)COc1cccc(C=O)c1	CC(C)COc1cc[c]c(C=O)c1 + [H]	478.6
trifluoromethyl	CC(C)COc1cccc(C(F)(F)F)c1	CC(C)COc1cc[c]c(C(F)(F)F)c1 + [H]	481.7
benzyl	CC(C)COc1cccc(Cc2ccccc2)c1	CC(C)COc1cc[c]c(Cc2ccccc2)c1 + [H]	474.8
tert-butyl	CC(C)COc1cccc(C(C)(C)C)c1	CC(C)COc1cc[c]c(C(C)(C)C)c1 + [H]	470.1
cyclopropyl	CC(C)COc1cccc(C2CC2)c1	CC(C)COc1cc[c]c(C2CC2)c1 + [H]	472.9
chloro	CC(C)COc1cccc(Cl)c1	CC(C)COc1cc[c]c(Cl)c1 + [H]	483.0
dimethylamino	CC(C)COc1cccc(N(C)C)c1	CC(C)COc1cc[c]c(N(C)C)c1 + [H]	468.9
aminomethyl	CC(C)COc1cccc(CN)c1	CC(C)COc1cc[c]c(CN)c1 + [H]	475.0
methoxy	COc1cccc(OCC(C)C)c1	COc1[c]ccc(OCC(C)C)c1 + [H]	475.4
phenyl	CC(C)COc1cccc(-c2ccccc2)c1	CC(C)COc1cc[c]c(-c2ccccc2)c1 + [H]	475.1
mercapto	CC(C)COc1cccc(S)c1	CC(C)COc1cc[c]c(S)c1 + [H]	476.2
ethynyl	C#Cc1cccc(OCC(C)C)c1	C#Cc1[c]ccc(OCC(C)C)c1 + [H]	480.8
acetoxy	CC(=O)Oc1cccc(OCC(C)C)c1	CC(=O)Oc1[c]ccc(OCC(C)C)c1 + [H]	483.8
fluoro	CC(C)COc1cccc(F)c1	CC(C)COc1cc[c]c(F)c1 + [H]	486.1
methylsulfonyl	CC(C)COc1cccc(S(C)(=O)=O)c1	CC(C)COc1cc[c]c(S(C)(=O)=O)c1 + [H]	482.7
hydroxy	CC(C)COc1cccc(O)c1	CC(C)COc1cc[c]c(O)c1 + [H]	478.4
cyano	CC(C)COc1cccc(C#N)c1	CC(C)COc1cc[c]c(C#N)c1 + [H]	483.2
carbamoyl	CC(C)COc1cccc(C(N)=O)c1	CC(C)COc1cc[c]c(C(N)=O)c1 + [H]	467.9
acetyl	CC(=O)c1cccc(OCC(C)C)c1	CC(=O)c1[c]ccc(OCC(C)C)c1 + [H]	472.2
nitro	CC(C)COc1cccc([N+](=O)[O-])c1	CC(C)COc1cc[c]c([N+](=O)[O-])c1 + [H]	487.0
vinyl	C=Cc1cccc(OCC(C)C)c1	C=Cc1[c]ccc(OCC(C)C)c1 + [H]	474.0
ethyl	CCc1cccc(OCC(C)C)c1	CCc1[c]ccc(OCC(C)C)c1 + [H]	475.0
isopropyl	CC(C)COc1cccc(C(C)C)c1	CC(C)COc1cc[c]c(C(C)C)c1 + [H]	472.7
bromo	CC(C)COc1cccc(Br)c1	CC(C)COc1cc[c]c(Br)c1 + [H]	481.3
acetamido	CC(=O)Nc1cccc(OCC(C)C)c1	CC(=O)Nc1[c]ccc(OCC(C)C)c1 + [H]	477.1
methoxycarbonyl	COC(=O)c1cccc(OCC(C)C)c1	COC(=O)c1[c]ccc(OCC(C)C)c1 + [H]	479.6
carboxy	CC(C)COc1cccc(C(=O)O)c1	CC(C)COc1cc[c]c(C(=O)O)c1 + [H]	480.3
H	CC(C)COc1ccccc1	CC(C)COc1cc[c]cc1 + [H]	475.5
methyl	Cc1cccc(OCC(C)C)c1	Cc1[c]ccc(OCC(C)C)c1 + [H]	475.0
hydroxymethyl	CC(C)COc1cccc(CO)c1	CC(C)COc1cc[c]c(CO)c1 + [H]	475.8